Tautomers, computed (isolated molecules, 298.15 K, ±0.6 kcal/mol)

tautomer A: tautomer B | ΔH (A to B) (kcal/mol) | ΔG (A to B) (kcal/mol) | B at equilibrium (%)
OC=C(O)c1cccc(Cc2ccccc2)c1: O=C(CO)c1cccc(Cc2ccccc2)c1 | -10.6 | -10.2 | >99
O=CC(O)c1cccc(Cc2ccccc2)c1: O=C(CO)c1cccc(Cc2ccccc2)c1 | -6.0 | -6.0 | >99
OC=C(O)c1cccc(Cl)c1: O=C(CO)c1cccc(Cl)c1 | -9.4 | -8.9 | >99
O=CC(O)c1cccc(Cl)c1: O=C(CO)c1cccc(Cl)c1 | -5.2 | -5.3 | >99